Computed enthalpies of isomers (isolated molecules, 298.15 K)

C8H11N3O2S (±0.03 eV)

isomer: relative enthalpy (eV)
- O=S(=O)(c1cncnc1)[C@H]1CCNC1: 1.577
- Cc1noc(C(=O)N[C@H]2CCSC2)n1: 1.036
- COC(=O)N1CCCc2sc(N)nc21: 0.000

C6H9BN4O4 (±0.011 eV)

- NC(=O)c1nc(C/C=N/O)[nH]c1B(O)O: 0.058
- NC(=O)c1nc(C/C=N\O)[nH]c1B(O)O: 0.000

C17H22N2S (±0.04 eV)

- c1ccc2c(c1)ccn2CC[C@]12CCCC[C@H]1NSC2: 0.286
- C(=N\c1ccccn1)/[C@]12SCC[C@H]1CC[C@@H]1CCC[C@H]12: 0.187
- C[C@H](c1ncc2ccccc2n1)[C@H]1CCCCSCC1: 0.000

C14H26N2O (±0.03 eV)

- O/N=C/[C@H]1CCCC[C@@H]1CNC1CCCCC1: 1.254
- CN[C@H]1CCC[C@@H]([C@@H](N)C(=O)C2CCCC2)C1: 0.066
- CC(C)(C)[C@H]1C[C@]23CNCC[C@H]2CCO[C@@H]3N1: 0.000

C4H9BrO3S (±0.018 eV)

- C[S@](=O)COCOCBr: 1.471
- CO[C@](O)(CBr)[S@@](C)=O: 0.817
- C[S@](=O)[C@@H](O)[C@H](O)CBr: 0.490
- CO[C@H](Br)CS(C)(=O)=O: 0.425
- CS(=O)(=O)[C@H](CO)CBr: 0.177
- CS(=O)(=O)C[C@H](Br)CO: 0.128
- CS(=O)(=O)C[C@H](O)CBr: 0.000

C11H16O (±0.01 eV)

- C=C[C@H](CO)C[C@H](C#CC)C=C: 0.029
- C=C[C@H](CO)C[C@@H](C#CC)C=C: 0.000